# Effects of one substituent, computed (gas phase, 298.15 K, machine-learned potential, ±3 kJ/mol)

## Bond dissociation enthalpy

substituent	molecule	product	bond dissociation enthalpy (kJ/mol)
carboxy	NC(C(=O)O)C(=O)OCCc1ccccc1	NC(C([O])=O)C(=O)O + [CH2]Cc1ccccc1	388
fluoro	NC(F)C(=O)OCCc1ccccc1	NC(F)C([O])=O + [CH2]Cc1ccccc1	391
methylsulfonyl	CS(=O)(=O)C(N)C(=O)OCCc1ccccc1	CS(=O)(=O)C(N)C([O])=O + [CH2]Cc1ccccc1	394
acetamido	CC(=O)NC(N)C(=O)OCCc1ccccc1	CC(=O)NC(N)C([O])=O + [CH2]Cc1ccccc1	384
carbamoyl	NC(=O)C(N)C(=O)OCCc1ccccc1	NC(=O)C(N)C([O])=O + [CH2]Cc1ccccc1	385
acetoxy	CC(=O)OC(N)C(=O)OCCc1ccccc1	CC(=O)OC(N)C([O])=O + [CH2]Cc1ccccc1	387
chloro	NC(Cl)C(=O)OCCc1ccccc1	NC(Cl)C([O])=O + [CH2]Cc1ccccc1	394
nitro	NC(C(=O)OCCc1ccccc1)[N+](=O)[O-]	NC(C([O])=O)[N+](=O)[O-] + [CH2]Cc1ccccc1	399
methoxy	COC(N)C(=O)OCCc1ccccc1	COC(N)C([O])=O + [CH2]Cc1ccccc1	385
trifluoromethyl	NC(C(=O)OCCc1ccccc1)C(F)(F)F	NC(C([O])=O)C(F)(F)F + [CH2]Cc1ccccc1	389
bromo	NC(Br)C(=O)OCCc1ccccc1	NC(Br)C([O])=O + [CH2]Cc1ccccc1	394

substituent	molecule	product	bond dissociation enthalpy (kJ/mol)
H	CSN1CCCCC1=O	CSN1C[CH]CCC1=O + [H]	418
ethyl	CCC1CCN(SC)C(=O)C1	CCC1[CH]CN(SC)C(=O)C1 + [H]	418
hydroxy	CSN1CCC(O)CC1=O	CSN1C[CH]C(O)CC1=O + [H]	425
isopropyl	CSN1CCC(C(C)C)CC1=O	CSN1C[CH]C(C(C)C)CC1=O + [H]	416
acetoxy	CSN1CCC(OC(C)=O)CC1=O	CSN1C[CH]C(OC(C)=O)CC1=O + [H]	421
bromo	CSN1CCC(Br)CC1=O	CSN1C[CH]C(Br)CC1=O + [H]	406
tert-butyl	CSN1CCC(C(C)(C)C)CC1=O	CSN1C[CH]C(C(C)(C)C)CC1=O + [H]	415
methoxy	COC1CCN(SC)C(=O)C1	COC1[CH]CN(SC)C(=O)C1 + [H]	425
ethynyl	C#CC1CCN(SC)C(=O)C1	C#CC1[CH]CN(SC)C(=O)C1 + [H]	423
chloro	CSN1CCC(Cl)CC1=O	CSN1C[CH]C(Cl)CC1=O + [H]	415
vinyl	C=CC1CCN(SC)C(=O)C1	C=CC1[CH]CN(SC)C(=O)C1 + [H]	420
fluoro	CSN1CCC(F)CC1=O	CSN1C[CH]C(F)CC1=O + [H]	423

## Hydration of the carbonyl group with O

substituent	molecule	product	reaction enthalpy (kJ/mol)
ethyl	CCCC(C=O)Oc1ccccc1	CCCC(Oc1ccccc1)C(O)O	-36
methyl	CCC(C=O)Oc1ccccc1	CCC(Oc1ccccc1)C(O)O	-37
tert-butyl	CC(C)(C)CC(C=O)Oc1ccccc1	CC(C)(C)CC(Oc1ccccc1)C(O)O	-37
H	CC(C=O)Oc1ccccc1	CC(Oc1ccccc1)C(O)O	-36
cyano	N#CCC(C=O)Oc1ccccc1	N#CCC(Oc1ccccc1)C(O)O	-44
isopropyl	CC(C)CC(C=O)Oc1ccccc1	CC(C)CC(Oc1ccccc1)C(O)O	-31